## Conformers (computed, gas phase, atoms numbered as in the SMILES, hydrogens last, from a machine-learned potential, ±0.4 kJ/mol)

### NC(=O)OC(=O)[C@H]1CCCCC[C@@H]1F

conformer	shape	relative energy (kJ/mol)
1	H15-N1-C2-O3 -180°; N1-C2-O4-C5 -3°; C2-O4-C5-O6 2°; O4-C5-C7-C8 80°; hydrogen bond N1-H···O6 1.88 Å	0.0
2	H15-N1-C2-O3 176°; N1-C2-O4-C5 4°; C2-O4-C5-O6 2°; O4-C5-C7-C8 -70°; hydrogen bond N1-H···O6 1.88 Å	1.3
3	H15-N1-C2-O3 176°; N1-C2-O4-C5 4°; C2-O4-C5-O6 3°; O4-C5-C7-C8 -64°; hydrogen bond N1-H···O6 1.89 Å	1.4
4	H15-N1-C2-O3 -177°; N1-C2-O4-C5 -2°; C2-O4-C5-O6 1°; O4-C5-C7-C8 -71°; hydrogen bond N1-H···O6 1.88 Å	2.1
5	H15-N1-C2-O3 -179°; N1-C2-O4-C5 -3°; C2-O4-C5-O6 2°; O4-C5-C7-C8 57°; hydrogen bond N1-H···O6 1.88 Å	2.6

### NC(=O)OC(=O)[C@H]1CCS[C@@H]2CCSC[C@H]21

conformer	shape	relative energy (kJ/mol)
1	H17-N1-C2-O3 4°; N1-C2-O4-C5 8°; C2-O4-C5-O6 -2°; O4-C5-C7-C8 125°; C5 on C7 axial; C12 on C11 equatorial; C15 on C16 equatorial; S10 on C11 equatorial; C7 on C16 equatorial; hydrogen bond N1-H···O6 1.88 Å	0.0
2	H17-N1-C2-O3 -5°; N1-C2-O4-C5 -9°; C2-O4-C5-O6 2°; O4-C5-C7-C8 -80°; C5 on C7 axial; C12 on C11 equatorial; C15 on C16 equatorial; S10 on C11 equatorial; C7 on C16 equatorial; hydrogen bond N1-H···O6 1.88 Å	1.5
3	H17-N1-C2-O3 1°; N1-C2-O4-C5 -133°; C2-O4-C5-O6 26°; O4-C5-C7-C8 75°; C5 on C7 axial; C12 on C11 equatorial; C15 on C16 equatorial; S10 on C11 equatorial; C7 on C16 equatorial	3.4
4	H17-N1-C2-O3 14°; N1-C2-O4-C5 -173°; C2-O4-C5-O6 -121°; O4-C5-C7-C8 80°; C5 on C7 axial; C12 on C11 equatorial; C15 on C16 equatorial; S10 on C11 equatorial; C7 on C16 equatorial	5.9
5	H17-N1-C2-O3 -170°; N1-C2-O4-C5 -120°; C2-O4-C5-O6 23°; O4-C5-C7-C8 -61°; C5 on C7 axial; C12 on C11 equatorial; C15 on C16 equatorial; S10 on C11 equatorial; C7 on C16 equatorial	10.2